Conformers, computed (gas phase, atoms numbered as in the SMILES, hydrogens last, machine-learned potential, ±0.004 eV)

C=C(CO/C=C/CF)c1ccncc1

conformer	shape	ΔE (eV)
1	C1-C2-C3-O4 127°; C2-C3-O4-C5 178°; C3-O4-C5-C6 0°; C5-C6-C7-F8 -111°; C1-C2-C9-C10 150°	0.000
2	C1-C2-C3-O4 -103°; C2-C3-O4-C5 180°; C3-O4-C5-C6 2°; C5-C6-C7-F8 112°; C1-C2-C9-C10 155°	0.004
3	C1-C2-C3-O4 -5°; C2-C3-O4-C5 178°; C3-O4-C5-C6 2°; C5-C6-C7-F8 112°; C1-C2-C9-C10 31°	0.008
4	C1-C2-C3-O4 -141°; C2-C3-O4-C5 72°; C3-O4-C5-C6 1°; C5-C6-C7-F8 -110°; C1-C2-C9-C10 33°	0.012
5	C1-C2-C3-O4 11°; C2-C3-O4-C5 79°; C3-O4-C5-C6 -4°; C5-C6-C7-F8 112°; C1-C2-C9-C10 -31°	0.022

C=C(CO/C=C\CF)c1ccncc1

conformer	shape	ΔE (eV)
1	C1-C2-C3-O4 -126°; C2-C3-O4-C5 67°; C3-O4-C5-C6 -139°; C5-C6-C7-F8 129°; C1-C2-C9-C10 -138°	0.000
2	C1-C2-C3-O4 -131°; C2-C3-O4-C5 66°; C3-O4-C5-C6 -170°; C5-C6-C7-F8 -118°; C1-C2-C9-C10 -156°	0.010
3	C1-C2-C3-O4 -120°; C2-C3-O4-C5 65°; C3-O4-C5-C6 -166°; C5-C6-C7-F8 103°; C1-C2-C9-C10 -47°	0.013
4	C1-C2-C3-O4 129°; C2-C3-O4-C5 171°; C3-O4-C5-C6 -147°; C5-C6-C7-F8 120°; C1-C2-C9-C10 156°	0.030